## Bonds broken and formed (computed, gas phase, 298.15 K, bond dissociation enthalpies in kcal/mol, ±0.5 kcal/mol)

O=C(O)CC(CF)=NO + ammonia, N → hydroxylamine, NO + N=C(CF)CC(=O)O: ΔH 13.6 kcal/mol
  broken: O-N in O=C(O)CC(CF)=NO 63.7, N-H in ammonia, N 107.2
  formed: O-N in hydroxylamine, NO 63.6, N-H in N=C(CF)CC(=O)O 93.7